Isomers (computed, gas phase, 298.15 K)

C14H21NO (±0.3 kcal/mol)

isomer: relative enthalpy (kcal/mol)
CN(C)[C@H]1CCC[C@@H](Cc2ccccc2)O1: 0.0
CN(C)[C@H]1CCC[C@H](Cc2ccccc2)O1: 2.7

C12H11N3O (±0.3 kcal/mol)

CC(=O)c1cnc(/N=C/c2ccccc2)[nH]1: 0.0
CC(=O)c1cnc(/N=C\c2ccccc2)[nH]1: 8.3

C10H14O3 (±0.2 kcal/mol)

C=C[C@H](OC/C=C/[C@@H]1CO1)[C@H]1CO1: 0.0
C=C[C@H](OC/C=C/[C@@H]1CO1)[C@@H]1CO1: 0.2
C=C[C@H](OC/C=C/[C@H]1CO1)[C@@H]1CO1: 0.6
C=C[C@H](OC/C=C\[C@H]1CO1)[C@H]1CO1: 3.1

C10H10N2O2 (±0.2 kcal/mol)

C=C(/C=C/[N+](=O)[O-])c1ccc(N)cc1: 0.0
C=C(/C=C\[N+](=O)[O-])c1ccc(N)cc1: 5.7

C9H15N7S (±0.3 kcal/mol)

C(=N\[C@H]1C[C@H]2CNCC[C@H]21)/NNc1nnns1: 0.0
C(=N/[C@H]1C[C@@H]2CNCC[C@@H]21)/NNc1nnns1: 6.2
C(=N/[C@H]1C[C@H]2CNCC[C@H]21)/NNc1nnns1: 6.9
C(=N/[C@H]1C[C@H]2CNCC[C@@H]21)/NNc1nnns1: 10.7

C19H24O4 (±0.3 kcal/mol)

CCO[C@H](C)COC(=O)[C@@]1(C#Cc2ccccc2)CCCCO1: 0.0
CCO[C@H](C)COC(=O)[C@]1(C#Cc2ccccc2)CCCCO1: 1.1

C13H16N8O3 (±1 kcal/mol)

COC(=O)[C@H]1C[C@H](NC(=O)n2cncn2)C[C@@H]1/C=N/c1nc[nH]n1: 0.0
CCn1nnc(C[C@H](C)Cc2coc(CC(=O)c3nnno3)n2)n1: 80.4

C6H14NO2PS2 (±0.2 kcal/mol)

CP(C)[C@H]1CCS[C@@H]1S(N)(=O)=O: 0.0
CP(C)[C@H]1CCS[C@H]1S(N)(=O)=O: 2.1